Computed conformers (gas phase, atoms numbered as in the SMILES, hydrogens last, ±0.4 kJ/mol)

c1cc(CCC[C@@]23CCCC[C@@H]2COCC3)c[nH]1:

conformer  shape                                                                                                                                                                                        ΔE (kJ/mol)
1          C2-C3-C4-C5 63°; C3-C4-C5-C6 64°; C4-C5-C6-C7 -176°; C5-C6-C7-C8 59°; C6 on C7 axial; C16 on C7 equatorial; C13 on C12 axial; C6 on C7 equatorial; C8 on C7 axial; C11 on C12 equatorial     0.00
2          C2-C3-C4-C5 -98°; C3-C4-C5-C6 63°; C4-C5-C6-C7 -166°; C5-C6-C7-C8 62°; C6 on C7 axial; C16 on C7 equatorial; C13 on C12 axial; C6 on C7 equatorial; C8 on C7 axial; C11 on C12 equatorial    2.41
3          C2-C3-C4-C5 68°; C3-C4-C5-C6 -179°; C4-C5-C6-C7 -180°; C5-C6-C7-C8 61°; C6 on C7 axial; C16 on C7 equatorial; C13 on C12 axial; C6 on C7 equatorial; C8 on C7 axial; C11 on C12 equatorial   3.98
4          C2-C3-C4-C5 91°; C3-C4-C5-C6 -63°; C4-C5-C6-C7 -178°; C5-C6-C7-C8 -169°; C6 on C7 axial; C16 on C7 equatorial; C13 on C12 axial; C6 on C7 equatorial; C8 on C7 axial; C11 on C12 equatorial  5.16
5          C2-C3-C4-C5 -170°; C3-C4-C5-C6 171°; C4-C5-C6-C7 66°; C5-C6-C7-C8 42°; C6 on C7 axial; C16 on C7 equatorial; C13 on C12 axial; C6 on C7 equatorial; C8 on C7 axial; C11 on C12 equatorial    16.02

c1cc(CCC[C@@]23CCCCCC[C@@H]2CCCSC3)cnn1:

conformer  shape                                                                    ΔE (kJ/mol)
1          C2-C3-C4-C5 -103°; C3-C4-C5-C6 67°; C4-C5-C6-C7 -171°; C5-C6-C7-C8 -70°  0.00
2          C2-C3-C4-C5 -99°; C3-C4-C5-C6 69°; C4-C5-C6-C7 -166°; C5-C6-C7-C8 62°    1.62
3          C2-C3-C4-C5 63°; C3-C4-C5-C6 55°; C4-C5-C6-C7 93°; C5-C6-C7-C8 60°       8.16
4          C2-C3-C4-C5 103°; C3-C4-C5-C6 -64°; C4-C5-C6-C7 -166°; C5-C6-C7-C8 60°   8.27
5          C2-C3-C4-C5 -87°; C3-C4-C5-C6 -179°; C4-C5-C6-C7 177°; C5-C6-C7-C8 -66°  11.57

c1cc(CCC[C@@]23CCO[C@@H]2CCCSC3)ncn1:

conformer  shape                                                                    ΔE (kJ/mol)
1          C2-C3-C4-C5 92°; C3-C4-C5-C6 179°; C4-C5-C6-C7 -180°; C5-C6-C7-C8 67°    0.00
2          C2-C3-C4-C5 -65°; C3-C4-C5-C6 -60°; C4-C5-C6-C7 -179°; C5-C6-C7-C8 68°   0.23
3          C2-C3-C4-C5 125°; C3-C4-C5-C6 -63°; C4-C5-C6-C7 168°; C5-C6-C7-C8 -179°  4.54
4          C2-C3-C4-C5 -118°; C3-C4-C5-C6 64°; C4-C5-C6-C7 175°; C5-C6-C7-C8 -179°  5.07
5          C2-C3-C4-C5 -131°; C3-C4-C5-C6 64°; C4-C5-C6-C7 96°; C5-C6-C7-C8 62°     6.08